Calculated enthalpies of isomers (gas phase, 298.15 K, machine-learned potential, ±0.011 eV):

C7H14N2S

isomer: enthalpy above the lowest of these (eV)
C1CSC[C@H]2NCN[C@@H]2C1: 0.015
C1CSC[C@H]2NCN[C@H]2C1: 0.000

C17H23N3O2

CN[C@H]1CC[C@H](OCc2cccc3nnccc23)[C@H](OC)C1: 0.067
CN[C@H]1CC[C@@H](OCc2cccc3nnccc23)[C@H](OC)C1: 0.049
CN[C@H]1CC[C@@H](OCc2cccc3nnccc23)[C@@H](OC)C1: 0.018
CN[C@H]1CC[C@H](OCc2cccc3nnccc23)[C@@H](OC)C1: 0.000